Distorted molecules: calculated positions (Å) and forces (eV/Å, ±0.009); atoms in the order of the SMILES, hydrogens last

N[C@@H](CCO)C(=O)NCOc1ccccc1

Energy above the relaxed shape: 0.60 eV

| atom | x (Å) | y (Å) | z (Å) | Fx (eV/Å) | Fy (eV/Å) | Fz (eV/Å) |
| --- | --- | --- | --- | --- | --- | --- |
| N1 | 0.15 | 1.55 | -2.21 | -0.24 | 1.23 | 0.60 |
| C2 | -0.97 | 0.90 | -1.57 | -0.96 | -0.75 | 0.82 |
| C3 | -2.19 | 0.59 | -2.46 | 0.35 | -1.11 | 0.55 |
| C4 | -1.92 | -0.53 | -3.49 | 0.72 | 1.38 | 0.51 |
| O5 | -0.90 | -0.09 | -4.40 | -0.61 | 1.91 | 1.81 |
| C6 | -0.55 | -0.38 | -0.83 | 1.61 | 0.24 | 0.09 |
| O7 | -1.34 | -1.18 | -0.36 | -0.05 | 0.16 | -0.23 |
| N8 | 0.82 | -0.48 | -0.69 | -1.70 | -0.62 | -0.11 |
| C9 | 1.43 | -1.54 | 0.03 | 1.56 | 1.25 | 0.00 |
| O10 | 2.25 | -1.00 | 1.09 | -0.48 | -0.10 | 0.47 |
| C11 | 1.62 | -0.45 | 2.20 | -2.28 | -1.33 | -1.27 |
| C12 | 0.21 | -0.53 | 2.44 | 0.94 | 0.15 | -0.33 |
| C13 | -0.30 | 0.03 | 3.59 | 0.69 | 0.58 | 0.65 |
| C14 | 0.55 | 0.65 | 4.54 | 0.09 | -0.34 | -0.79 |
| C15 | 1.93 | 0.70 | 4.33 | -2.67 | -1.82 | -2.74 |
| C16 | 2.40 | 0.11 | 3.13 | 4.26 | 1.54 | 1.68 |
| H17 | 0.21 | 1.26 | -3.17 | -0.04 | -0.08 | -0.45 |
| H18 | -0.04 | 2.56 | -2.18 | 0.41 | -0.64 | -0.28 |
| H19 | -1.32 | 1.53 | -0.72 | 0.21 | -0.12 | -0.63 |
| H20 | -3.03 | 0.24 | -1.83 | 0.45 | 0.15 | -0.23 |
| H21 | -2.48 | 1.50 | -2.93 | -0.30 | 0.60 | -0.61 |
| H22 | -2.81 | -0.70 | -4.03 | -1.07 | -0.35 | -0.63 |
| H23 | -1.62 | -1.43 | -2.98 | 0.12 | -0.38 | 0.23 |
| H24 | -0.69 | -0.78 | -4.97 | 0.56 | -1.95 | -1.60 |
| H25 | 1.36 | 0.25 | -1.11 | 0.28 | 0.38 | -0.24 |
| H26 | 2.17 | -2.08 | -0.56 | -0.35 | 0.06 | 0.04 |
| H27 | 0.65 | -2.16 | 0.37 | -0.70 | -0.86 | 0.55 |
| H28 | -0.45 | -0.97 | 1.72 | -0.14 | -0.14 | -0.17 |
| H29 | -1.37 | 0.04 | 3.76 | -0.03 | -0.13 | -0.04 |
| H30 | 0.12 | 1.11 | 5.40 | -0.17 | 0.15 | 0.45 |
| H31 | 2.53 | 1.14 | 5.02 | 1.76 | 1.05 | 1.57 |
| H32 | 3.55 | 0.14 | 2.93 | -2.23 | -0.10 | 0.34 |

COCCC(=S)OCOc1ccccc1

Energy above the relaxed shape: 11.85 eV

| atom | x (Å) | y (Å) | z (Å) | Fx (eV/Å) | Fy (eV/Å) | Fz (eV/Å) |
| --- | --- | --- | --- | --- | --- | --- |
| C1 | 0.82 | 1.52 | 2.72 | 5.82 | -1.79 | -2.97 |
| O2 | 0.39 | 1.86 | 1.30 | 8.17 | -19.79 | 4.75 |
| C3 | 0.00 | 2.92 | 1.12 | -1.77 | 17.48 | -2.90 |
| C4 | -0.42 | 3.15 | -0.27 | -0.43 | -0.73 | -4.35 |
| C5 | -1.51 | 1.72 | -0.69 | -0.14 | 12.54 | 6.02 |
| S6 | -3.03 | 1.96 | -0.09 | 0.21 | -0.89 | -0.43 |
| O7 | -0.86 | 0.96 | -1.36 | 0.06 | -3.72 | -3.46 |
| C8 | -1.85 | 0.02 | -1.53 | 1.94 | -9.35 | 1.63 |
| O9 | -1.08 | -1.20 | -1.95 | -6.12 | 3.81 | -6.48 |
| C10 | -0.14 | -1.81 | -1.45 | 0.16 | -2.66 | 0.15 |
| C11 | 0.24 | -3.04 | -1.88 | -2.80 | -0.13 | -7.93 |
| C12 | 1.15 | -3.77 | -1.29 | 2.43 | -3.03 | 0.03 |
| C13 | 1.61 | -3.46 | -0.01 | -1.06 | -0.99 | -3.91 |
| C14 | 1.11 | -2.30 | 0.40 | 4.39 | -0.97 | 7.81 |
| C15 | 0.28 | -1.56 | -0.27 | -0.72 | 8.58 | 7.48 |
| H16 | -0.02 | 1.65 | 3.31 | -1.38 | 0.18 | 1.43 |
| H17 | 1.86 | 2.17 | 3.07 | -3.37 | -1.19 | -1.11 |
| H18 | 1.35 | 0.34 | 2.71 | -2.25 | 3.46 | -0.09 |
| H19 | -0.60 | 3.17 | 1.89 | -3.46 | 2.07 | 2.01 |
| H20 | 0.85 | 3.74 | 1.24 | -0.70 | -0.42 | -0.07 |
| H21 | -0.89 | 4.21 | -0.48 | 0.53 | -2.40 | 0.51 |
| H22 | 0.55 | 3.03 | -1.05 | -2.56 | 0.19 | 2.21 |
| H23 | -2.75 | 0.00 | -2.11 | 0.39 | 1.36 | -1.28 |
| H24 | -2.22 | -0.49 | -0.58 | 0.45 | 1.88 | -0.34 |
| H25 | -0.25 | -3.26 | -3.15 | 1.70 | 0.26 | 4.04 |
| H26 | 1.63 | -4.61 | -1.82 | -0.61 | 0.10 | 0.26 |
| H27 | 2.31 | -4.12 | 0.33 | 1.73 | -1.00 | 1.85 |
| H28 | 1.53 | -2.10 | 1.49 | -1.33 | 0.54 | -2.18 |
| H29 | -0.03 | -0.44 | 0.46 | 0.68 | -3.42 | -2.72 |

CC(O)(O)CF

Energy above the relaxed shape: 0.51 eV

| atom | x (Å) | y (Å) | z (Å) | Fx (eV/Å) | Fy (eV/Å) | Fz (eV/Å) |
| --- | --- | --- | --- | --- | --- | --- |
| C1 | 1.02 | 0.45 | 0.91 | -0.21 | 0.01 | -0.99 |
| C2 | -0.01 | -0.24 | 0.09 | -3.28 | 0.10 | 1.31 |
| O3 | 0.34 | -1.49 | -0.34 | 0.56 | 0.09 | -1.87 |
| O4 | -1.19 | -0.42 | 0.98 | 1.13 | 0.51 | -0.60 |
| C5 | -0.46 | 0.61 | -1.08 | 1.35 | -3.62 | -3.31 |
| F6 | -1.63 | 0.01 | -1.75 | 1.70 | 1.12 | 1.45 |
| H7 | 1.24 | -0.17 | 1.74 | 0.38 | -0.61 | 1.05 |
| H8 | 1.89 | 0.55 | 0.28 | 0.57 | 0.29 | -0.04 |
| H9 | 0.64 | 1.39 | 1.24 | -0.01 | 0.66 | 0.25 |
| H10 | 0.44 | -2.05 | 0.41 | 0.11 | -0.66 | 1.04 |
| H11 | -1.88 | -0.74 | 0.41 | -0.05 | -0.02 | -0.04 |
| H12 | -0.63 | 1.60 | -0.84 | -0.76 | 1.75 | 0.53 |
| H13 | 0.39 | 0.52 | -1.87 | -1.50 | 0.38 | 1.21 |

CC(=O)OC(=O)C(=O)Cl

Energy above the relaxed shape: 0.51 eV

| atom | x (Å) | y (Å) | z (Å) | Fx (eV/Å) | Fy (eV/Å) | Fz (eV/Å) |
| --- | --- | --- | --- | --- | --- | --- |
| C1 | -1.56 | -1.29 | 0.49 | -3.59 | 1.58 | 1.22 |
| C2 | -0.41 | -0.69 | -0.13 | 2.97 | -2.15 | -0.11 |
| O3 | 0.61 | -1.33 | -0.31 | -0.56 | 1.27 | -0.30 |
| O4 | -0.54 | 0.60 | -0.48 | -0.04 | 1.75 | -1.26 |
| C5 | 0.60 | 1.32 | -0.87 | -0.19 | 1.22 | -1.53 |
| O6 | 0.66 | 2.14 | -1.80 | -0.63 | -3.07 | 3.29 |
| C7 | 1.71 | 1.08 | 0.18 | 0.34 | 1.00 | 0.62 |
| O8 | 1.51 | 1.00 | 1.36 | 0.06 | -0.17 | -1.43 |
| Cl9 | 3.28 | 1.28 | -0.55 | -0.01 | -0.24 | 0.18 |
| H10 | -2.46 | -1.14 | -0.17 | 0.73 | -0.13 | 0.60 |
| H11 | -1.49 | -2.32 | 0.75 | 0.59 | -0.42 | -0.15 |
| H12 | -1.81 | -0.71 | 1.44 | 0.33 | -0.63 | -1.15 |

O=C(COc1ccccc1)O/N=C\S

Energy above the relaxed shape: 6.75 eV

| atom | x (Å) | y (Å) | z (Å) | Fx (eV/Å) | Fy (eV/Å) | Fz (eV/Å) |
| --- | --- | --- | --- | --- | --- | --- |
| O1 | 0.42 | 0.46 | 3.39 | -0.90 | -8.28 | 26.10 |
| C2 | 0.44 | 0.75 | 2.42 | -1.84 | 8.85 | -26.60 |
| C3 | 1.62 | 1.14 | 1.63 | 0.11 | -5.90 | -3.17 |
| O4 | 1.48 | 1.40 | 0.25 | -0.43 | 0.68 | -0.53 |
| C5 | 1.05 | 0.42 | -0.59 | 0.70 | -0.15 | -0.01 |
| C6 | 0.92 | -0.89 | -0.24 | 0.35 | -4.45 | 1.35 |
| C7 | 0.65 | -1.99 | -1.05 | -1.47 | 5.64 | -4.71 |
| C8 | 0.27 | -1.51 | -2.46 | -0.52 | -13.08 | 3.22 |
| C9 | 0.37 | -0.36 | -2.89 | 3.02 | 5.86 | 5.67 |
| C10 | 0.81 | 0.59 | -1.91 | -0.15 | 6.82 | -3.40 |
| O11 | -0.72 | 1.03 | 1.52 | 0.82 | 0.27 | 2.53 |
| N12 | -2.00 | 1.00 | 2.35 | 1.36 | -2.08 | -3.81 |
| C13 | -2.73 | 0.41 | 1.44 | -4.81 | 2.23 | 4.82 |
| S14 | -2.99 | 0.08 | -0.16 | 3.23 | -0.35 | -2.08 |
| H15 | 2.26 | 0.19 | 1.73 | -0.10 | 1.68 | 0.22 |
| H16 | 1.97 | 1.95 | 2.05 | 2.20 | 3.65 | 1.77 |
| H17 | 1.18 | -1.29 | 0.70 | 0.09 | 0.42 | 1.83 |
| H18 | 0.20 | -2.86 | -0.75 | -0.01 | -2.12 | 1.01 |
| H19 | -0.05 | -2.42 | -3.19 | 0.50 | 2.17 | 1.62 |
| H20 | 0.05 | -0.15 | -3.75 | -1.88 | 2.31 | -6.66 |
| H21 | 0.91 | 1.81 | -2.29 | -0.27 | -3.57 | 1.05 |
| H22 | -3.83 | 0.43 | 1.82 | 1.63 | -0.34 | 0.06 |
| H23 | -1.60 | 0.23 | -0.46 | -1.60 | -0.27 | -0.27 |

c1ccc(C[C@@H]2O[C@@H]2Cc2ccccc2)cc1

Energy above the relaxed shape: 0.45 eV

| atom | x (Å) | y (Å) | z (Å) | Fx (eV/Å) | Fy (eV/Å) | Fz (eV/Å) |
| --- | --- | --- | --- | --- | --- | --- |
| C1 | -1.28 | 1.14 | 3.26 | 0.09 | 0.74 | 0.65 |
| C2 | -2.23 | 1.80 | 2.50 | -0.42 | -0.40 | -1.03 |
| C3 | -2.47 | 1.38 | 1.18 | 0.08 | 0.11 | 0.81 |
| C4 | -1.76 | 0.32 | 0.61 | 1.17 | -0.11 | 0.83 |
| C5 | -2.01 | -0.07 | -0.81 | 0.69 | -1.18 | -0.14 |
| C6 | -1.41 | 0.94 | -1.78 | -1.39 | -0.86 | 1.40 |
| O7 | -1.49 | 0.65 | -3.17 | -1.25 | 0.01 | -0.80 |
| C8 | -0.25 | 0.71 | -2.56 | 3.06 | 1.20 | -1.67 |
| C9 | 0.55 | -0.56 | -2.61 | 0.16 | -0.26 | 1.76 |
| C10 | 1.43 | -0.73 | -1.36 | -0.91 | -0.84 | -0.88 |
| C11 | 1.63 | -2.02 | -0.86 | 0.73 | -1.32 | -0.03 |
| C12 | 2.44 | -2.25 | 0.26 | 0.19 | 1.58 | 0.40 |
| C13 | 3.01 | -1.15 | 0.95 | -1.35 | 0.64 | -1.77 |
| C14 | 2.75 | 0.16 | 0.45 | 0.26 | -1.15 | 0.47 |
| C15 | 1.98 | 0.34 | -0.69 | 0.37 | 0.23 | 0.62 |
| C16 | -0.74 | -0.30 | 1.39 | -1.88 | 2.01 | 1.12 |
| C17 | -0.53 | 0.13 | 2.73 | 0.70 | -1.70 | -2.02 |
| H18 | -1.07 | 1.46 | 4.26 | -0.12 | 0.10 | 0.29 |
| H19 | -2.82 | 2.59 | 2.92 | -0.05 | 0.18 | 0.10 |
| H20 | -3.25 | 1.85 | 0.60 | -0.16 | 0.19 | -0.11 |
| H21 | -3.07 | -0.19 | -0.98 | -0.26 | 0.22 | -0.19 |
| H22 | -1.56 | -1.07 | -0.95 | -0.19 | 0.56 | -0.18 |
| H23 | -1.70 | 1.93 | -1.53 | 0.04 | 0.86 | 0.03 |
| H24 | 0.36 | 1.62 | -2.88 | -0.74 | -0.99 | 0.55 |
| H25 | -0.13 | -1.40 | -2.69 | -0.17 | -0.14 | 0.17 |
| H26 | 1.17 | -0.63 | -3.48 | 0.39 | 0.37 | -0.72 |
| H27 | 1.27 | -2.92 | -1.40 | -0.04 | 0.86 | 0.32 |
| H28 | 2.64 | -3.23 | 0.63 | -0.08 | -0.44 | -0.03 |
| H29 | 3.57 | -1.27 | 1.84 | 0.53 | -0.24 | 0.66 |
| H30 | 3.15 | 1.02 | 0.97 | -0.01 | -0.02 | -0.02 |
| H31 | 1.78 | 1.33 | -1.02 | -0.05 | 0.50 | -0.22 |
| H32 | -0.20 | -1.10 | 0.97 | 0.84 | -0.97 | -0.45 |
| H33 | 0.25 | -0.39 | 3.29 | -0.24 | 0.28 | 0.10 |

CC#C/C(O)=C\C(=O)CN(C)C

Energy above the relaxed shape: 0.29 eV

| atom | x (Å) | y (Å) | z (Å) | Fx (eV/Å) | Fy (eV/Å) | Fz (eV/Å) |
| --- | --- | --- | --- | --- | --- | --- |
| C1 | 3.02 | 2.66 | -2.96 | 0.81 | -0.21 | 0.51 |
| C2 | 2.66 | 1.92 | -1.75 | 0.66 | 1.57 | -2.56 |
| C3 | 2.24 | 1.29 | -0.83 | -0.73 | -1.77 | 3.21 |
| C4 | 1.95 | 0.59 | 0.40 | -0.73 | -0.45 | -0.95 |
| O5 | 2.81 | 0.74 | 1.43 | 0.84 | 0.83 | -0.22 |
| C6 | 0.91 | -0.24 | 0.58 | -0.71 | 0.20 | -1.21 |
| C7 | -0.10 | -0.54 | -0.49 | 0.67 | 0.27 | -0.19 |
| O8 | -0.04 | -0.13 | -1.64 | 0.13 | 0.09 | 0.27 |
| C9 | -1.23 | -1.50 | -0.13 | -0.18 | 1.31 | 1.06 |
| N10 | -1.74 | -1.22 | 1.20 | 0.83 | -1.98 | 0.63 |
| C11 | -2.59 | -2.31 | 1.64 | -1.46 | 0.61 | 0.68 |
| C12 | -2.38 | 0.02 | 1.32 | -0.98 | 1.69 | -0.89 |
| H13 | 3.91 | 2.20 | -3.41 | -0.23 | 0.40 | 0.19 |
| H14 | 3.21 | 3.70 | -2.69 | 0.09 | -0.24 | -0.27 |
| H15 | 2.23 | 2.61 | -3.69 | -0.49 | 0.01 | -0.22 |
| H16 | 3.49 | 1.37 | 1.13 | -0.29 | -0.36 | 0.34 |
| H17 | 0.75 | -0.69 | 1.53 | -0.03 | -0.28 | 0.52 |
| H18 | -0.80 | -2.47 | -0.10 | 0.24 | -0.95 | -0.21 |
| H19 | -2.02 | -1.42 | -0.87 | -0.01 | -0.09 | -0.45 |
| H20 | -2.99 | -2.12 | 2.67 | 0.62 | -0.18 | -0.83 |
| H21 | -2.11 | -3.28 | 1.62 | 0.39 | 0.02 | 0.02 |
| H22 | -3.50 | -2.40 | 1.00 | 0.27 | 0.00 | 0.04 |
| H23 | -2.73 | 0.23 | 2.32 | 0.04 | -0.29 | 0.11 |
| H24 | -3.28 | 0.09 | 0.63 | 0.50 | 0.08 | 0.43 |
| H25 | -1.70 | 0.84 | 1.06 | -0.25 | -0.31 | -0.02 |